**Isomers of C11H14O3, calculated (isolated molecules, 298.15 K, ±0.2 kcal/mol)**

| isomer | enthalpy above the lowest of these (kcal/mol) |
| --- | --- |
| COc1ccc(/C=C\[C@H](O)CO)cc1 | 2.0 |
| COc1ccc(/C=C/[C@H](O)CO)cc1 | 0.0 |